Bond strengths, calculated (isolated molecules, 298.15 K, ±1.7 kJ/mol)

**CPCCO**

bond,radicals formed,bond dissociation enthalpy (kJ/mol)
O-H,CPCC[O] + hydrogen atom ([H]),438.8
C-H,[CH2]PCCO + hydrogen atom ([H]),407.0
C-H,CP[CH]CO + hydrogen atom ([H]),401.4
C-H,CPC[CH]O + hydrogen atom ([H]),392.5
C-O,[CH2]CPC + hydroxyl radical ([OH]),386.7
C-C,[CH2]PC + [CH2]O,341.8
P-H,C[P]CCO + hydrogen atom ([H]),336.3
C-P,methyl radical ([CH3]) + OCC[PH],306.7
C-P,C[PH] + [CH2]CO,301.1

**CC(S)CC[N+](=O)[O-]**

bond,radicals formed,bond dissociation enthalpy (kJ/mol)
C-H,[CH2]C(S)CC[N+](=O)[O-] + hydrogen atom ([H]),424.9
C-H,CC(S)[CH]C[N+](=O)[O-] + hydrogen atom ([H]),416.0
C-H,CC(S)C[CH][N+](=O)[O-] + hydrogen atom ([H]),407.7
C-H,C[C](S)CC[N+](=O)[O-] + hydrogen atom ([H]),390.6
C-C,[CH2]C(C)S + [CH2][N+](=O)[O-],378.1
S-H,CC([S])CC[N+](=O)[O-] + hydrogen atom ([H]),368.2
C-C,C[CH]S + [CH2]C[N+](=O)[O-],357.2
C-C,methyl radical ([CH3]) + O=[N+]([O-])CC[CH]S,355.1
C-S,C[CH]CC[N+](=O)[O-] + sulfanyl radical ([SH]),311.9
C-N,[CH2]CC(C)S + O=[N+][O-],262.1

**FCN=C=S**

bond,radicals formed,bond dissociation enthalpy (kJ/mol)
C-F,fluorine atom ([F]) + [CH2]N=C=S,429.9
C-H,F[CH]N=C=S + hydrogen atom ([H]),382.5
C-N,[CH2]F + [N]=C=S,314.5